**Calculated isomers (gas phase, 298.15 K)**

C8H16N2OS (±0.2 kcal/mol):

isomer: enthalpy above the lowest of these (kcal/mol)
CCO[C@@]12CCN[C@H]1SCNC2: 2.3
CCO[C@@]12CCN[C@@H]1SCNC2: 0.0

C4H7BN2O3 (±0.5 kcal/mol):

ONc1c[nH]cc1B(O)O: 50.9
NCc1cc(B(O)O)on1: 44.1
NCc1cc(B(O)O)no1: 43.1
COc1cc(B(O)O)[nH]n1: 29.7
N#CCOC(=N)CB(O)O: 26.4
OCc1cc(B(O)O)[nH]n1: 24.5
N#CCN(C=O)CB(O)O: 20.8
C#CCNC(=O)NB(O)O: 16.4
CC#CNC(=O)NB(O)O: 8.6
COc1nccn1B(O)O: 0.0

C13H16O (±0.6 kcal/mol):

C=CCO[C@@H](C=C)Cc1ccccc1: 27.7
C=C(C)CO/C=C\Cc1ccccc1: 23.6
C=C(CO/C=C/C)Cc1ccccc1: 23.0
CC(=O)Cc1cccc(C2CCC2)c1: 5.0
CCC/C=C/C(=O)Cc1ccccc1: 0.0